Calculated bond strengths of N#COB(O)C#Cc1cc2c(nc1C(=O)CCl)SCC2 (isolated molecules, 298.15 K, ±3 kJ/mol)

bond,radicals formed,bond dissociation enthalpy (kJ/mol)
B-O,N#CO[B]C#Cc1cc2c(nc1C(=O)CCl)SCC2 + [OH],642
C-B,N#CO[B]O + [C]#Cc1cc2c(nc1C(=O)CCl)SCC2,621
C-C,[C]#CB(O)OC#N + O=C(CCl)c1[c]cc2c(n1)SCC2,598
O-H,N#COB([O])C#Cc1cc2c(nc1C(=O)CCl)SCC2 + [H],501
B-O,N#C[O] + O=C(CCl)c1nc2c(cc1C#C[B]O)CCS2,489
C-O,[C]#N + [O]B(O)C#Cc1cc2c(nc1C(=O)CCl)SCC2,484
C-H,N#COB(O)C#Cc1[c]c2c(nc1C(=O)CCl)SCC2 + [H],477
C-C,N#COB(O)C#Cc1[c]nc2c(c1)CCS2 + O=[C]CCl,390
C-H,N#COB(O)C#Cc1cc2c(nc1C(=O)CCl)S[CH]C2 + [H],384
C-H,N#COB(O)C#Cc1cc2c(nc1C(=O)[CH]Cl)SCC2 + [H],372
C-H,N#COB(O)C#Cc1cc2c(nc1C(=O)CCl)SC[CH]2 + [H],351
C-C,N#COB(O)C#Cc1cc2c(nc1[C]=O)SCC2 + [CH2]Cl,346
C-Cl,[CH2]C(=O)c1nc2c(cc1C#CB(O)OC#N)CCS2 + [Cl],313